Relaxed molecules, computed positions (Å). Atoms in the order of the SMILES, hydrogens last

atom x y z
C1 -1.839 -0.795 2.069
S2 -0.239 -1.588 2.261
O3 0.243 -1.285 3.630
C4 0.628 -0.434 1.166
N5 2.043 -0.730 1.076
C6 2.048 -0.975 -0.272
O7 2.913 -1.232 -1.060
C8 0.518 -0.760 -0.350
C9 0.072 0.324 -1.245
C10 0.716 1.111 -2.141
C11 -0.279 1.984 -2.691
C12 -1.444 1.658 -2.085
O13 -1.255 0.642 -1.195
H14 -2.131 -0.806 1.020
H15 -2.549 -1.360 2.667
H16 -1.763 0.225 2.443
H17 0.387 0.586 1.466
H18 2.773 -0.700 1.768
H19 -0.015 -1.693 -0.537
H20 1.763 1.056 -2.386
H21 -0.142 2.746 -3.437
H22 -2.450 2.026 -2.168

Bonds of each atom but hydrogen, with their lengths:
C1: S2 1.796, H14 1.089, H15 1.087, H16 1.089
S2: C1 1.796, O3 1.483, C4 1.812
O3: S2 1.483
C4: S2 1.812, N5 1.448, C8 1.555, H17 1.090
N5: C4 1.448, C6 1.370, H18 1.006
C6: N5 1.370, O7 1.198, C8 1.547
O7: C6 1.198
C8: C4 1.555, C6 1.547, C9 1.475, H19 1.091
C9: C8 1.475, C10 1.355, O13 1.365
C10: C9 1.355, C11 1.433, H20 1.077
C11: C10 1.433, C12 1.353, H21 1.075
C12: C11 1.353, O13 1.364, H22 1.074
O13: C9 1.365, C12 1.364

Double bonds: S2=O3, C6=O7
Aromatic bonds: C9:C10, C9:O13, C10:C11, C11:C12, C12:O13

SMILES: C[S@](=O)[C@H]1NC(=O)[C@@H]1c1ccco1


atom x y z
C1 1.985 0.104 1.669
Si2 2.897 -0.761 0.288
C3 4.650 -0.128 0.189
C4 2.869 -2.604 0.546
C5 2.059 -0.376 -1.370
C6 0.646 -0.862 -1.392
O7 0.358 -1.989 -1.760
C8 -0.388 0.080 -0.889
C9 -1.682 -0.272 -0.874
C10 -2.810 0.536 -0.414
C11 -4.105 0.040 -0.593
C12 -5.213 0.769 -0.178
C13 -5.041 2.007 0.429
C14 -3.755 2.510 0.620
C15 -2.651 1.783 0.202
H16 0.953 -0.241 1.742
H17 1.968 1.185 1.522
H18 2.470 -0.092 2.627
H19 5.189 -0.333 1.116
H20 5.196 -0.605 -0.626
H21 4.674 0.950 0.024
H22 3.424 -3.116 -0.240
H23 1.847 -2.984 0.527
H24 3.316 -2.870 1.505
H25 2.109 0.700 -1.544
H26 2.624 -0.897 -2.145
H27 -0.057 1.053 -0.549
H28 -1.916 -1.263 -1.252
H29 -4.236 -0.925 -1.065
H30 -6.207 0.370 -0.327
H31 -5.899 2.576 0.756
H32 -3.617 3.470 1.096
H33 -1.660 2.182 0.364

Bonds of each atom but hydrogen, with their lengths:
C1: Si2 1.867, H16 1.091, H17 1.091, H18 1.092
Si2: C1 1.867, C3 1.866, C4 1.861, C5 1.897
C3: Si2 1.866, H19 1.092, H20 1.091, H21 1.091
C4: Si2 1.861, H22 1.090, H23 1.091, H24 1.091
C5: Si2 1.897, C6 1.494, H25 1.091, H26 1.091
C6: C5 1.494, O7 1.220, C8 1.486
O7: C6 1.220
C8: C6 1.486, C9 1.341, H27 1.083
C9: C8 1.341, C10 1.462, H28 1.086
C10: C9 1.462, C11 1.398, C15 1.400
C11: C10 1.398, C12 1.390, H29 1.082
C12: C11 1.390, C13 1.389, H30 1.081
C13: C12 1.389, C14 1.394, H31 1.080
C14: C13 1.394, C15 1.386, H32 1.080
C15: C10 1.400, C14 1.386, H33 1.081

Double bonds: C6=O7, C8=C9
Aromatic bonds: C10:C11, C10:C15, C11:C12, C12:C13, C13:C14, C14:C15

SMILES: C[Si](C)(C)CC(=O)/C=C/c1ccccc1


atom x y z
C1 0.040 -2.311 -3.023
C2 -0.021 -0.957 -2.369
O3 -0.049 0.078 -2.999
N4 -0.014 -0.997 -0.988
C5 -0.014 0.066 -0.105
C6 0.009 1.414 -0.482
C7 0.018 2.328 0.553
N8 0.000 1.969 1.842
C9 -0.025 0.659 2.073
C10 -0.049 0.254 3.535
O11 -0.078 -0.881 3.908
O12 -0.033 1.301 4.366
N13 -0.032 -0.313 1.174
H14 -0.388 -3.096 -2.404
H15 -0.485 -2.259 -3.972
H16 1.083 -2.554 -3.221
H17 -0.012 -1.893 -0.528
H18 0.021 1.707 -1.516
H19 0.041 3.390 0.348
H20 -0.013 2.097 3.809

Bonds of each atom but hydrogen, with their lengths:
C1: C2 1.505, H14 1.087, H15 1.086, H16 1.089
C2: C1 1.505, O3 1.212, N4 1.382
O3: C2 1.212
N4: C2 1.382, C5 1.382, H17 1.007
C5: N4 1.382, C6 1.400, N13 1.334
C6: C5 1.400, C7 1.381, H18 1.075
C7: C6 1.381, N8 1.338, H19 1.082
N8: C7 1.338, C9 1.330
C9: N8 1.330, C10 1.517, N13 1.324
C10: C9 1.517, O11 1.195, O12 1.337
O11: C10 1.195
O12: C10 1.337, H20 0.972
N13: C5 1.334, C9 1.324

Double bonds: C2=O3, C10=O11
Aromatic bonds: C5:C6, C5:N13, C6:C7, C7:N8, N8:C9, C9:N13

SMILES: CC(=O)Nc1ccnc(C(=O)O)n1


atom x y z
C1 2.004 0.530 0.155
N2 1.645 -0.821 0.525
C3 2.785 -1.720 0.566
C4 0.547 -1.343 -0.169
C5 -0.235 -0.675 -0.992
C6 -1.094 0.007 -1.707
C7 -2.268 0.765 -1.137
C8 -2.433 0.556 0.338
C9 -1.834 1.469 1.305
O10 -3.237 1.521 1.020
H11 2.331 0.598 -0.892
H12 1.143 1.183 0.282
H13 2.809 0.874 0.800
H14 3.513 -1.344 1.282
H15 3.273 -1.819 -0.413
H16 2.459 -2.706 0.890
H17 0.348 -2.389 0.030
H18 -0.972 0.053 -2.786
H19 -2.147 1.833 -1.330
H20 -3.181 0.458 -1.653
H21 -2.608 -0.466 0.655
H22 -1.268 2.319 0.941
H23 -1.579 1.114 2.295

Bonds of each atom but hydrogen, with their lengths:
C1: N2 1.446, H11 1.099, H12 1.088, H13 1.087
N2: C1 1.446, C3 1.452, C4 1.400
C3: N2 1.452, H14 1.088, H15 1.098, H16 1.088
C4: N2 1.400, C5 1.317, H17 1.083
C5: C4 1.317, C6 1.309
C6: C5 1.309, C7 1.509, H18 1.087
C7: C6 1.509, C8 1.499, H19 1.092, H20 1.093
C8: C7 1.499, C9 1.459, O10 1.429, H21 1.084
C9: C8 1.459, O10 1.433, H22 1.084, H23 1.082
O10: C8 1.429, C9 1.433

Double bonds: C4=C5, C5=C6

SMILES: CN(C)C=C=CC[C@H]1CO1


atom x y z
C1 -2.829 1.143 0.135
C2 -1.854 0.241 0.236
F3 -2.149 -1.009 0.641
C4 -0.455 0.464 -0.055
C5 0.492 -0.473 0.059
C6 1.900 -0.132 -0.274
N7 2.781 -1.156 -0.119
O8 2.243 0.973 -0.653
H9 -3.849 0.888 0.372
H10 -2.588 2.142 -0.188
H11 -0.170 1.454 -0.387
H12 0.246 -1.474 0.387
H13 3.745 -0.993 -0.337
H14 2.489 -2.065 0.181

Bonds of each atom but hydrogen, with their lengths:
C1: C2 1.332, H9 1.078, H10 1.077
C2: C1 1.332, F3 1.347, C4 1.446
F3: C2 1.347
C4: C2 1.446, C5 1.337, H11 1.082
C5: C4 1.337, C6 1.486, H12 1.082
C6: C5 1.486, N7 1.360, O8 1.218
N7: C6 1.360, H13 1.002, H14 1.001
O8: C6 1.218

Double bonds: C1=C2, C4=C5, C6=O8

SMILES: C=C(F)/C=C/C(N)=O


atom x y z
F1 2.282 2.514 3.203
C2 2.493 2.420 1.885
F3 3.775 2.052 1.727
F4 2.383 3.653 1.376
C5 1.552 1.458 1.235
C6 1.177 1.639 -0.088
C7 0.341 0.720 -0.710
C8 -0.122 -0.392 -0.005
N9 -0.937 -1.323 -0.647
C10 -1.612 -1.077 -1.915
C11 -2.540 -2.283 -1.943
N12 -2.590 -2.737 -0.532
N13 -1.687 -2.188 0.123
C14 0.261 -0.576 1.329
C15 1.091 0.347 1.938
H16 1.529 2.499 -0.637
H17 0.056 0.874 -1.739
H18 -0.902 -1.067 -2.738
H19 -2.150 -0.126 -1.888
H20 -2.136 -3.108 -2.529
H21 -3.546 -2.067 -2.288
H22 -0.099 -1.435 1.872
H23 1.381 0.205 2.970

Bonds of each atom but hydrogen, with their lengths:
F1: C2 1.338
C2: F1 1.338, F3 1.343, F4 1.338, C5 1.494
F3: C2 1.343
F4: C2 1.338
C5: C2 1.494, C6 1.387, C15 1.393
C6: C5 1.387, C7 1.389, H16 1.079
C7: C6 1.389, C8 1.396, H17 1.079
C8: C7 1.396, N9 1.394, C14 1.400
N9: C8 1.394, C10 1.457, N13 1.380
C10: N9 1.457, C11 1.522, H18 1.087, H19 1.093
C11: C10 1.522, N12 1.483, H20 1.090, H21 1.085
N12: C11 1.483, N13 1.243
N13: N9 1.380, N12 1.243
C14: C8 1.400, C15 1.383, H22 1.078
C15: C5 1.393, C14 1.383, H23 1.081

Double bond: N12=N13
Aromatic bonds: C5:C6, C5:C15, C6:C7, C7:C8, C8:C14, C14:C15

SMILES: FC(F)(F)c1ccc(N2CCN=N2)cc1


atom x y z
O1 2.225 -0.994 -0.119
C2 3.036 0.138 -0.369
C3 2.775 1.269 0.628
Si4 1.117 2.074 0.391
O5 0.045 0.845 0.157
C6 -1.337 1.087 -0.093
C7 -2.082 -0.221 -0.181
C8 -1.920 -1.252 0.957
C9 -1.959 -2.366 -0.112
C10 -1.601 -1.302 -1.174
H11 1.312 -0.686 -0.085
H12 4.065 -0.210 -0.285
H13 2.896 0.498 -1.395
H14 3.538 2.046 0.512
H15 2.870 0.876 1.642
H16 0.705 2.893 1.552
H17 1.119 2.946 -0.807
H18 -1.442 1.646 -1.028
H19 -1.748 1.698 0.717
H20 -3.138 0.001 -0.347
H21 -2.675 -1.264 1.741
H22 -0.932 -1.172 1.407
H23 -2.970 -2.743 -0.256
H24 -1.278 -3.205 0.009
H25 -2.095 -1.357 -2.141
H26 -0.524 -1.243 -1.326

Bonds of each atom but hydrogen, with their lengths:
O1: C2 1.415, H11 0.964
C2: O1 1.415, C3 1.530, H12 1.089, H13 1.096
C3: C2 1.530, Si4 1.858, H14 1.095, H15 1.092
Si4: C3 1.858, O5 1.648, H16 1.479, H17 1.482
O5: Si4 1.648, C6 1.425
C6: O5 1.425, C7 1.508, H18 1.094, H19 1.095
C7: C6 1.508, C8 1.544, C10 1.545, H20 1.092
C8: C7 1.544, C9 1.544, H21 1.088, H22 1.089
C9: C8 1.544, C10 1.545, H23 1.089, H24 1.087
C10: C7 1.545, C9 1.545, H25 1.087, H26 1.089

SMILES: OCC[SiH2]OCC1CCC1


atom x y z
N1 2.844 0.251 -0.699
C2 2.033 0.743 0.376
N3 0.618 0.357 0.344
C4 -0.246 0.883 -0.519
S5 0.081 2.039 -1.654
N6 -1.536 0.341 -0.503
O7 -1.916 -0.189 0.767
C8 -2.336 -1.479 0.600
F9 -3.372 -1.569 -0.216
F10 -1.370 -2.258 0.128
F11 -2.686 -1.909 1.797
H12 2.521 0.633 -1.578
H13 2.814 -0.757 -0.757
H14 2.421 0.381 1.324
H15 2.071 1.829 0.366
H16 0.278 -0.332 0.993
H17 -2.222 1.037 -0.769

Bonds of each atom but hydrogen, with their lengths:
N1: C2 1.434, H12 1.011, H13 1.010
C2: N1 1.434, N3 1.467, H14 1.086, H15 1.087
N3: C2 1.467, C4 1.330, H16 1.006
C4: N3 1.330, S5 1.653, N6 1.399
S5: C4 1.653
N6: C4 1.399, O7 1.428, H17 1.013
O7: N6 1.428, C8 1.367
C8: O7 1.367, F9 1.322, F10 1.328, F11 1.319
F9: C8 1.322
F10: C8 1.328
F11: C8 1.319

Double bond: C4=S5

SMILES: NCNC(=S)NOC(F)(F)F